Enthalpies of homolysis, computed (gas phase, 298.15 K, machine-learned potential, ±2 kJ/mol)

CP(CF)C1CCCN1:

{"bond": "C-P", "radicals_formed": "C[P]CF + [CH]1CCCN1", "enthalpy_of_homolysis_kj_per_mol": 275}
{"bond": "C-P", "radicals_formed": "C[P]C1CCCN1 + [CH2]F", "enthalpy_of_homolysis_kj_per_mol": 308}
{"bond": "C-P", "radicals_formed": "[CH3] + FC[P]C1CCCN1", "enthalpy_of_homolysis_kj_per_mol": 322}
{"bond": "C-H", "radicals_formed": "CP(CF)[C]1CCCN1 + [H]", "enthalpy_of_homolysis_kj_per_mol": 350}
{"bond": "N-H", "radicals_formed": "CP(CF)C1CCC[N]1 + [H]", "enthalpy_of_homolysis_kj_per_mol": 379}
{"bond": "C-H", "radicals_formed": "CP(CF)C1CC[CH]N1 + [H]", "enthalpy_of_homolysis_kj_per_mol": 384}
{"bond": "C-H", "radicals_formed": "CP(CF)C1[CH]CCN1 + [H]", "enthalpy_of_homolysis_kj_per_mol": 405}
{"bond": "C-H", "radicals_formed": "CP([CH]F)C1CCCN1 + [H]", "enthalpy_of_homolysis_kj_per_mol": 405}
{"bond": "C-H", "radicals_formed": "CP(CF)C1C[CH]CN1 + [H]", "enthalpy_of_homolysis_kj_per_mol": 408}
{"bond": "C-H", "radicals_formed": "[CH2]P(CF)C1CCCN1 + [H]", "enthalpy_of_homolysis_kj_per_mol": 413}
{"bond": "C-F", "radicals_formed": "[CH2]P(C)C1CCCN1 + [F]", "enthalpy_of_homolysis_kj_per_mol": 440}

CP(CF)c1cncc([Si](C)(C)C)c1:

{"bond": "C-P", "radicals_formed": "C[P]c1cncc([Si](C)(C)C)c1 + [CH2]F", "enthalpy_of_homolysis_kj_per_mol": 288}
{"bond": "C-P", "radicals_formed": "[CH3] + C[Si](C)(C)c1cncc([P]CF)c1", "enthalpy_of_homolysis_kj_per_mol": 306}
{"bond": "C-P", "radicals_formed": "C[P]CF + C[Si](C)(C)c1c[c]cnc1", "enthalpy_of_homolysis_kj_per_mol": 366}
{"bond": "C-Si", "radicals_formed": "C[Si](C)c1cncc(P(C)CF)c1 + [CH3]", "enthalpy_of_homolysis_kj_per_mol": 386}
{"bond": "C-H", "radicals_formed": "CP([CH]F)c1cncc([Si](C)(C)C)c1 + [H]", "enthalpy_of_homolysis_kj_per_mol": 406}
{"bond": "C-H", "radicals_formed": "[CH2]P(CF)c1cncc([Si](C)(C)C)c1 + [H]", "enthalpy_of_homolysis_kj_per_mol": 412}
{"bond": "C-H", "radicals_formed": "[CH2][Si](C)(C)c1cncc(P(C)CF)c1 + [H]", "enthalpy_of_homolysis_kj_per_mol": 424}
{"bond": "C-Si", "radicals_formed": "CP(CF)c1c[c]cnc1 + C[Si](C)C", "enthalpy_of_homolysis_kj_per_mol": 436}
{"bond": "C-F", "radicals_formed": "[CH2]P(C)c1cncc([Si](C)(C)C)c1 + [F]", "enthalpy_of_homolysis_kj_per_mol": 439}
{"bond": "C-H", "radicals_formed": "CP(CF)c1cn[c]c([Si](C)(C)C)c1 + [H]", "enthalpy_of_homolysis_kj_per_mol": 445}
{"bond": "C-H", "radicals_formed": "CP(CF)c1[c]ncc([Si](C)(C)C)c1 + [H]", "enthalpy_of_homolysis_kj_per_mol": 447}
{"bond": "C-H", "radicals_formed": "CP(CF)c1[c]c([Si](C)(C)C)cnc1 + [H]", "enthalpy_of_homolysis_kj_per_mol": 457}

CP(CN)C(C)(CF)C1(N)CC(NS(=O)(=O)c2csnn2)C1:

{"bond": "C-P", "radicals_formed": "C[P]C(C)(CF)C1(N)CC(NS(=O)(=O)c2csnn2)C1 + [CH2]N", "enthalpy_of_homolysis_kj_per_mol": 282}
{"bond": "C-P", "radicals_formed": "C[P]CN + C[C](CF)C1(N)CC(NS(=O)(=O)c2csnn2)C1", "enthalpy_of_homolysis_kj_per_mol": 290}
{"bond": "C-P", "radicals_formed": "[CH3] + CC(CF)([P]CN)C1(N)CC(NS(=O)(=O)c2csnn2)C1", "enthalpy_of_homolysis_kj_per_mol": 324}
{"bond": "C-C", "radicals_formed": "C[C](CF)P(C)CN + N[C]1CC(NS(=O)(=O)c2csnn2)C1", "enthalpy_of_homolysis_kj_per_mol": 329}
{"bond": "N-S", "radicals_formed": "CP(CN)C(C)(CF)C1(N)CC([NH])C1 + O=[S](=O)c1csnn1", "enthalpy_of_homolysis_kj_per_mol": 340}
{"bond": "C-N", "radicals_formed": "[CH2]P(C)C(C)(CF)C1(N)CC(NS(=O)(=O)c2csnn2)C1 + [NH2]", "enthalpy_of_homolysis_kj_per_mol": 344}
{"bond": "C-C", "radicals_formed": "CP(CN)[C](CF)C1(N)CC(NS(=O)(=O)c2csnn2)C1 + [CH3]", "enthalpy_of_homolysis_kj_per_mol": 352}
{"bond": "C-C", "radicals_formed": "C[C](P(C)CN)C1(N)CC(NS(=O)(=O)c2csnn2)C1 + [CH2]F", "enthalpy_of_homolysis_kj_per_mol": 360}
{"bond": "C-S", "radicals_formed": "CP(CN)C(C)(CF)C1(N)CC(N[S](=O)=O)C1 + [c]1csnn1", "enthalpy_of_homolysis_kj_per_mol": 369}
{"bond": "C-N", "radicals_formed": "CP(CN)C(C)(CF)[C]1CC(NS(=O)(=O)c2csnn2)C1 + [NH2]", "enthalpy_of_homolysis_kj_per_mol": 371}
{"bond": "C-H", "radicals_formed": "CP([CH]N)C(C)(CF)C1(N)CC(NS(=O)(=O)c2csnn2)C1 + [H]", "enthalpy_of_homolysis_kj_per_mol": 380}
{"bond": "C-H", "radicals_formed": "CP(CN)C(C)(CF)C1(N)C[C](NS(=O)(=O)c2csnn2)C1 + [H]", "enthalpy_of_homolysis_kj_per_mol": 412}
{"bond": "C-N", "radicals_formed": "CP(CN)C(C)(CF)C1(N)C[CH]C1 + [NH]S(=O)(=O)c1csnn1", "enthalpy_of_homolysis_kj_per_mol": 413}
{"bond": "C-H", "radicals_formed": "[CH2]P(CN)C(C)(CF)C1(N)CC(NS(=O)(=O)c2csnn2)C1 + [H]", "enthalpy_of_homolysis_kj_per_mol": 414}
{"bond": "C-H", "radicals_formed": "CP(CN)C(C)([CH]F)C1(N)CC(NS(=O)(=O)c2csnn2)C1 + [H]", "enthalpy_of_homolysis_kj_per_mol": 425}
{"bond": "N-H", "radicals_formed": "CP(C[NH])C(C)(CF)C1(N)CC(NS(=O)(=O)c2csnn2)C1 + [H]", "enthalpy_of_homolysis_kj_per_mol": 425}
{"bond": "C-H", "radicals_formed": "[CH2]C(CF)(P(C)CN)C1(N)CC(NS(=O)(=O)c2csnn2)C1 + [H]", "enthalpy_of_homolysis_kj_per_mol": 428}
{"bond": "N-H", "radicals_formed": "CP(CN)C(C)(CF)C1([NH])CC(NS(=O)(=O)c2csnn2)C1 + [H]", "enthalpy_of_homolysis_kj_per_mol": 434}
{"bond": "C-H", "radicals_formed": "CP(CN)C(C)(CF)C1(N)[CH]C(NS(=O)(=O)c2csnn2)C1 + [H]", "enthalpy_of_homolysis_kj_per_mol": 436}
{"bond": "N-H", "radicals_formed": "CP(CN)C(C)(CF)C1(N)CC([N]S(=O)(=O)c2csnn2)C1 + [H]", "enthalpy_of_homolysis_kj_per_mol": 451}
{"bond": "C-F", "radicals_formed": "[CH2]C(C)(P(C)CN)C1(N)CC(NS(=O)(=O)c2csnn2)C1 + [F]", "enthalpy_of_homolysis_kj_per_mol": 476}
{"bond": "C-H", "radicals_formed": "CP(CN)C(C)(CF)C1(N)CC(NS(=O)(=O)c2[c]snn2)C1 + [H]", "enthalpy_of_homolysis_kj_per_mol": 519}